## Isomers, computed (isolated molecules, 298.15 K)

### C14H18F2N4O (±0.9 kcal/mol)

isomer,enthalpy above the lowest of these (kcal/mol)
NN[C@]1(C#Cc2cccc(CO)c2)CNCN(C(F)F)C1,40.9
C#Cc1cc(C(F)F)c(N(C)C(C)=O)nc1NCCCN,0.0

### C11H10N2O3 (±0.7 kcal/mol)

isomer,enthalpy above the lowest of these (kcal/mol)
N#Cc1ccc(N[C@H](C(=O)O)[C@H]2CO2)cc1,56.7
Cc1ccc(N2C(=O)CC(=O)NC2=O)cc1,0.0

### C16H29NOS2 (±0.3 kcal/mol)

isomer,enthalpy above the lowest of these (kcal/mol)
C1CC[C@H](CS[C@H]2CNCC[C@@H]3CCCO[C@@H]32)CSC1,2.8
C1CC[C@H](CS[C@@H]2CNCC[C@H]3CCCO[C@@H]32)CSC1,0.1
C1CC[C@H](CS[C@H]2CNCC[C@@H]3CCCO[C@H]32)CSC1,1.2
C1CC[C@H](CS[C@@H]2CNCC[C@H]3CCCO[C@H]32)CSC1,0.0

### C14H25NOSSi (±0.3 kcal/mol)

isomer,enthalpy above the lowest of these (kcal/mol)
C=C[C@]12CC[C@H]([Si](C)(C)C)CC[C@@]1(C=O)SCN2,0.4
C=C[C@]12CC[C@@H]([Si](C)(C)C)CC[C@@]1(C=O)SCN2,1.0
C=C[C@]12CC[C@@H]([Si](C)(C)C)CC[C@]1(C=O)SCN2,0.4
C=C[C@]12CC[C@H]([Si](C)(C)C)CC[C@]1(C=O)SCN2,0.0

### C7H11NO3 (±0.2 kcal/mol)

isomer,enthalpy above the lowest of these (kcal/mol)
CC[C@H]1C(=O)OC[C@H]1C(N)=O,0.6
CC[C@H]1C(=O)OC[C@@H]1C(N)=O,0.0

### C12H16N2O2 (±0.3 kcal/mol)

isomer,enthalpy above the lowest of these (kcal/mol)
CC(C)[C@H](C=O)[C@H](C)c1cc(C=O)cnn1,0.0
CC(C)[C@H](C=O)[C@@H](C)c1cc(C=O)cnn1,0.4

### C12H15N (±0.6 kcal/mol)

isomer,enthalpy above the lowest of these (kcal/mol)
C(/CC1CC1)=N\Cc1ccccc1,32.4
C=CC/C=N/CCc1ccccc1,23.7
C=CC/N=C/CCc1ccccc1,25.0
N#CCCCCCc1ccccc1,0.0
C#CC[C@H](N)CCc1ccccc1,36.1

### C5H9ClO (±0.17 kcal/mol)

isomer,enthalpy above the lowest of these (kcal/mol)
COC/C=C/CCl,0.0
COC/C=C\CCl,1.6